Calculated forces (meV/Å, ±9) and positions (Å), a distorted molecule. Atoms in the order of the SMILES, hydrogens last

O=NOc1ccccc1:

Energy above the relaxed shape: 1140 meV

| atom | Fx (meV/Å) | Fy (meV/Å) | Fz (meV/Å) | x (Å) | y (Å) | z (Å) |
| --- | --- | --- | --- | --- | --- | --- |
| O1 | -15776 | 10357 | -2885 | -3.813 | 0.870 | -1.048 |
| N2 | 15482 | -11812 | 2392 | -2.946 | 0.358 | -0.874 |
| O3 | 1005 | 1421 | 691 | -1.826 | 1.181 | -0.258 |
| C4 | -877 | 174 | -288 | -0.632 | 0.508 | -0.064 |
| C5 | 36 | -67 | 22 | -0.045 | -0.226 | -1.087 |
| C6 | 4 | 4 | 4 | 1.168 | -0.863 | -0.846 |
| C7 | 22 | -23 | -50 | 1.792 | -0.746 | 0.391 |
| C8 | -50 | 38 | 24 | 1.197 | 0.007 | 1.398 |
| C9 | 92 | -58 | 121 | -0.024 | 0.631 | 1.177 |
| H10 | 0 | 13 | 0 | -0.527 | -0.291 | -2.051 |
| H11 | 17 | -16 | -9 | 1.631 | -1.439 | -1.634 |
| H12 | 23 | -12 | 7 | 2.739 | -1.234 | 0.566 |
| H13 | 17 | -8 | 1 | 1.678 | 0.105 | 2.360 |
| H14 | 7 | -14 | -32 | -0.510 | 1.213 | 1.948 |

Bond to hydrogen, length, relaxed length, force on H away from its neighbour:
C5–H10 1.080 1.080 -1
C6–H11 1.080 1.080 22
C7–H12 1.080 1.080 27
C8–H13 1.080 1.080 8
C9–H14 1.081 1.081 -33